**Conformers, calculated (gas phase, atoms numbered as in the SMILES, hydrogens last, machine-learned potential, ±0.004 eV)**

**OC[C@H]1N[C@H]1C1CC1**

| conformer | shape | relative energy (eV) |
| --- | --- | --- |
| 1 | H9-O1-C2-C3 -56°; O1-C2-C3-N4 68°; N4-C5-C6-C7 -63° | 0.000 |
| 2 | H9-O1-C2-C3 -55°; O1-C2-C3-N4 68°; N4-C5-C6-C7 179° | 0.040 |
| 3 | H9-O1-C2-C3 -174°; O1-C2-C3-N4 -157°; N4-C5-C6-C7 -66° | 0.073 |
| 4 | H9-O1-C2-C3 -177°; O1-C2-C3-N4 91°; N4-C5-C6-C7 -63° | 0.093 |

19
OC[C@H]1N[C@H]1C1CC1 conformer 1, 0.000 eV
O -2.3773 1.3896 1.3538
C -1.7203 1.0824 0.1346
C -0.2823 1.5050 0.1851
N 0.5465 0.7273 1.1280
C 0.8319 0.6643 -0.3140
C 0.6599 -0.6567 -0.9867
C 1.5457 -1.7943 -0.5564
C 0.0757 -1.8277 -0.2532
H -1.8686 0.9588 2.0463
H -2.2474 1.6322 -0.6432
H -1.7903 0.0175 -0.0883
H -0.1219 2.5765 0.1808
H 1.2124 1.3360 1.5866
H 1.7055 1.2150 -0.6462
H 0.4458 -0.5938 -2.0457
H 2.2095 -1.6029 0.2740
H 1.9319 -2.4576 -1.3146
H -0.2126 -1.6610 0.7728
H -0.5442 -2.5107 -0.8136

19
OC[C@H]1N[C@H]1C1CC1 conformer 2, 0.040 eV
O 1.5724 -0.4527 2.9352
C 1.4037 -0.6315 1.5391
C -0.0348 -0.8971 1.2115
N -0.9210 0.2632 1.4376
C -0.7453 -0.2651 0.0756
C -0.1046 0.6302 -0.9225
C 0.1140 0.1128 -2.3161
C -0.9429 1.1502 -2.0557
H 0.9673 0.2509 3.1861
H 2.0223 -1.4827 1.2602
H 1.7599 0.2438 0.9931
H -0.4055 -1.8594 1.5438
H -1.8064 -0.0407 1.8229
H -1.5713 -0.8431 -0.3277
H 0.6359 1.3089 -0.5271
H -0.2149 -0.8941 -2.5279
H 1.0093 0.4166 -2.8355
H -1.9749 0.8331 -2.0939
H -0.7632 2.1569 -2.3987

19
OC[C@H]1N[C@H]1C1CC1 conformer 3, 0.073 eV
O 1.9343 1.1305 -1.6205
C 1.8472 0.0413 -0.7077
C 0.6895 -0.8026 -1.1380
N 0.0877 -1.6439 -0.0923
C -0.6904 -0.5373 -0.6755
C -1.0585 0.5928 0.2244
C -2.0087 0.3291 1.3605
C -0.5676 0.6445 1.6412
H 2.7248 1.6308 -1.4151
H 1.6869 0.3894 0.3120
H 2.7621 -0.5576 -0.7318
H 0.7925 -1.2316 -2.1275
H -0.2120 -2.5257 -0.4875
H -1.4698 -0.8222 -1.3736
H -1.1671 1.5422 -0.2822
H -2.3197 -0.6949 1.5061
H -2.7543 1.0753 1.5868
H 0.0536 -0.1742 1.9686
H -0.3305 1.6140 2.0520

19
OC[C@H]1N[C@H]1C1CC1 conformer 4, 0.093 eV
O -0.0407 -1.0852 -2.9883
C 0.4644 -0.8800 -1.6737
C 0.2774 0.5672 -1.3523
N -0.9765 0.9483 -0.6851
C 0.2991 1.0938 0.0316
C 0.5000 0.2489 1.2457
C -0.4240 0.4438 2.4167
C -0.4846 -0.8224 1.6111
H 0.0331 -2.0168 -3.1980
H 1.5302 -1.1271 -1.6308
H -0.0677 -1.4913 -0.9456
H 0.6405 1.2310 -2.1283
H -1.2927 1.8472 -1.0262
H 0.6807 2.1044 0.1313
H 1.5371 0.0547 1.4867
H -1.2348 1.1443 2.2808
H -0.0063 0.4047 3.4109
H -1.3353 -0.9379 0.9578
H -0.0996 -1.7275 2.0555

**OC[C@H]1N[C@@H]1C1CC1**

| conformer | shape | relative energy (eV) |
| --- | --- | --- |
| 1 | H9-O1-C2-C3 174°; O1-C2-C3-N4 -40°; N4-C5-C6-C7 -20° | 0.000 |
| 2 | H9-O1-C2-C3 -78°; O1-C2-C3-N4 -41°; N4-C5-C6-C7 -19° | 0.004 |
| 3 | H9-O1-C2-C3 -49°; O1-C2-C3-N4 81°; N4-C5-C6-C7 -19° | 0.020 |
| 4 | H9-O1-C2-C3 169°; O1-C2-C3-N4 -41°; N4-C5-C6-C7 108° | 0.061 |
| 5 | H9-O1-C2-C3 -79°; O1-C2-C3-N4 -41°; N4-C5-C6-C7 176° | 0.069 |

19
OC[C@H]1N[C@@H]1C1CC1 conformer 1, 0.000 eV
O -2.8246 -0.1942 -0.7689
C -2.4051 0.4989 0.3983
C -0.9399 0.2470 0.6065
N -0.3948 -1.0930 0.3612
C -0.0221 0.0261 -0.5268
C 1.4033 0.4586 -0.4761
C 2.2483 0.0967 0.7088
C 2.4861 -0.5730 -0.6165
H -3.7753 -0.1129 -0.8443
H -2.5766 1.5742 0.2953
H -2.9607 0.1448 1.2719
H -0.5332 0.7238 1.4908
H -1.1095 -1.6364 -0.1118
H -0.4775 0.0143 -1.5091
H 1.5948 1.4224 -0.9290
H 1.7788 -0.5046 1.4725
H 2.9718 0.8202 1.0509
H 3.3729 -0.3128 -1.1732
H 2.1634 -1.5999 -0.7006

19
OC[C@H]1N[C@@H]1C1CC1 conformer 2, 0.004 eV
O -1.7098 2.5436 -0.2502
C -2.0589 1.4089 0.5265
C -1.1396 0.2352 0.3063
N -0.6838 -0.0699 -1.0535
C 0.2837 0.4039 -0.0476
C 1.3261 -0.5727 0.3800
C 1.1119 -2.0375 0.1422
C 2.1302 -1.2862 -0.6698
H -0.9665 2.9788 0.1695
H -3.0680 1.1393 0.2164
H -2.0930 1.6561 1.5906
H -1.4020 -0.6462 0.8812
H -0.9309 0.7185 -1.6441
H 0.6366 1.4204 -0.1841
H 1.8496 -0.3020 1.2875
H 0.2023 -2.3167 -0.3680
H 1.4667 -2.7258 0.8938
H 1.8688 -1.0812 -1.6972
H 3.1767 -1.4667 -0.4793

19
OC[C@H]1N[C@@H]1C1CC1 conformer 3, 0.020 eV
O 1.1817 3.2446 -0.5951
C 1.4293 2.0549 0.1368
C 0.2911 1.0874 0.0601
N 0.1734 0.2195 -1.1314
C 0.5311 -0.3644 0.1726
C -0.4689 -1.2845 0.7844
C -1.8921 -1.2559 0.3142
C -1.0109 -2.4247 -0.0300
H 0.8741 2.9968 -1.4699
H 2.3449 1.5632 -0.2140
H 1.5923 2.3707 1.1660
H -0.6658 1.4636 0.4006
H 1.0163 0.3050 -1.6910
H 1.5666 -0.6676 0.2879
H -0.3103 -1.4754 1.8375
H -2.1239 -0.5749 -0.4903
H -2.6668 -1.4015 1.0509
H -0.6742 -2.4897 -1.0538
H -1.1879 -3.3671 0.4646

19
OC[C@H]1N[C@@H]1C1CC1 conformer 4, 0.061 eV
O 0.4636 -0.9837 -2.5655
C -0.7691 -0.3154 -2.3344
C -1.0477 -0.3152 -0.8585
N -0.7644 -1.5188 -0.0665
C 0.0449 -0.2985 0.1308
C -0.0988 0.3859 1.4395
C 1.0273 0.3065 2.4291
C 0.7405 1.6010 1.7178
H 0.5564 -1.1325 -3.5064
H -0.7251 0.7160 -2.6959
H -1.5838 -0.8274 -2.8551
H -1.9785 0.1726 -0.5928
H -0.2320 -2.1553 -0.6511
H 1.0506 -0.3235 -0.2739
H -1.1024 0.3754 1.8421
H 1.9074 -0.2438 2.1306
H 0.7810 0.2380 3.4773
H 1.4310 1.9131 0.9477
H 0.2991 2.4055 2.2853

**OC[C@H]1N[C@H]1[C@@H]1CO1**

| conformer | shape | relative energy (eV) |
| --- | --- | --- |
| 1 | H9-O1-C2-C3 66°; O1-C2-C3-N4 -152°; N4-C5-C6-C7 -164°; hydrogen bond O1-H···O8 2.07 Å | 0.000 |
| 2 | H9-O1-C2-C3 -56°; O1-C2-C3-N4 71°; N4-C5-C6-C7 -4° | 0.032 |
| 3 | H9-O1-C2-C3 -57°; O1-C2-C3-N4 70°; N4-C5-C6-C7 -123° | 0.045 |
| 4 | H9-O1-C2-C3 -84°; O1-C2-C3-N4 -27°; N4-C5-C6-C7 164°; hydrogen bond O1-H···O8 1.92 Å; hydrogen bond N4-H···O1 2.26 Å | 0.100 |

17
OC[C@H]1N[C@H]1[C@@H]1CO1 conformer 1, 0.000 eV
O 0.4014 -1.8483 1.5221
C 1.3259 -1.1218 0.7391
C 1.0724 0.3579 0.8246
N 1.4760 1.1620 -0.3329
C 0.0442 0.9974 -0.0331
C -0.7214 0.1852 -1.0231
C -2.1818 0.2078 -1.0593
O -1.4937 -0.9066 -0.4864
H -0.4637 -1.7147 1.1200
H 2.3150 -1.3500 1.1329
H 1.3047 -1.4314 -0.3088
H 1.2034 0.7905 1.8088
H 1.7917 2.0769 -0.0367
H -0.4787 1.8460 0.3892
H -0.1822 -0.0710 -1.9266
H -2.7118 0.8273 -0.3464
H -2.7013 -0.0071 -1.9835

17
OC[C@H]1N[C@H]1[C@@H]1CO1 conformer 2, 0.032 eV
O -0.1077 -2.7776 0.3289
C 0.6502 -1.6064 0.0843
C 0.0243 -0.7907 -1.0077
N -1.2422 -0.1456 -0.6171
C -0.0822 0.6868 -0.9533
C 0.5093 1.5116 0.1348
C -0.0795 1.5744 1.4689
O -0.2702 2.6419 0.5356
H -1.0000 -2.4832 0.5311
H 0.7415 -1.0059 0.9915
H 1.6442 -1.9391 -0.2092
H 0.0603 -1.2386 -1.9931
H -1.8968 -0.1500 -1.3885
H -0.1079 1.1926 -1.9115
H 1.5672 1.7297 0.0273
H -0.9632 0.9834 1.6645
H 0.5528 1.8167 2.3134

17
OC[C@H]1N[C@H]1[C@@H]1CO1 conformer 3, 0.045 eV
O -1.8770 0.1898 -2.4772
C -0.6607 -0.1816 -1.8527
C -0.2206 0.8811 -0.8908
N -1.0660 0.9946 0.3109
C 0.3442 0.6011 0.4497
C 0.5816 -0.7714 0.9637
C 1.3827 -0.9857 2.1663
O 1.9309 -1.2322 0.8677
H -2.5085 0.3389 -1.7682
H -0.7676 -1.1390 -1.3405
H 0.0722 -0.3010 -2.6478
H 0.0894 1.8106 -1.3522
H -1.1856 1.9645 0.5735
H 1.0381 1.3393 0.8344
H -0.1700 -1.5099 0.7145
H 1.7994 -0.1288 2.6815
H 1.2175 -1.8701 2.7671

17
OC[C@H]1N[C@H]1[C@@H]1CO1 conformer 4, 0.100 eV
O 1.7468 -0.1645 -1.2070
C 1.6987 0.7391 -0.1232
C 0.3413 1.3814 0.0720
N -0.5447 1.5174 -1.0871
C -0.9499 0.6547 0.0400
C -1.1000 -0.8215 -0.1161
C -1.1506 -1.6868 1.0626
O -0.0007 -1.6877 0.2149
H 1.4197 -1.0079 -0.8818
H 2.4067 1.5336 -0.3579
H 2.0231 0.2627 0.8042
H 0.3776 2.2632 0.7013
H -0.1446 0.9191 -1.8079
H -1.7641 1.0896 0.6085
H -1.6394 -1.1508 -0.9980
H -0.9881 -1.2434 2.0367
H -1.7319 -2.5983 1.0389